# Reaction energies, calculated (gas phase, 298.15 K, ±0.5 to 1 kcal/mol)

reaction	ΔH (kcal/mol)	ΔG (kcal/mol)
CC(=O)NCNc1cccc(O)c1 + ClCl = O=C(CCl)NCNc1cccc(O)c1 + Cl	-27.5	-25.9
CC(=O)NCNc1cccc(O)c1 + O[N+](=O)[O-] = CC(=O)NCNc1cc(O)cc([N+](=O)[O-])c1 + O	-31.7	-30.0
CC(=O)NCNc1cccc(O)c1 + O[N+](=O)[O-] = CC(=O)NCNc1cc(O)ccc1[N+](=O)[O-] + O	-33.0	-31.1
CC(=O)NCNc1cccc(O)c1 + ClCl = CC(=O)NC(Cl)Nc1cccc(O)c1 + Cl	-29.9	-29.3
CC(=O)NCNc1cccc(O)c1 + ClCl = CC(=O)NCNc1cccc(O)c1Cl + Cl	-31.4	-30.5
CC(=O)NCNc1cccc(O)c1 + C = CC + O=CNCNc1cccc(O)c1	8.4	8.0
CC(=O)NCNc1cccc(O)c1 + O = CC(=O)O + NCNc1cccc(O)c1	5.3	3.7
CC(=O)NCNc1cccc(O)c1 + ClCl = CC(=O)NCNc1cc(O)cc(Cl)c1 + Cl	-30.3	-29.6
C#Cc1nc(CCO)cs1 + C = C#Cc1nc(CC)cs1 + CO	7.8	5.0
C#Cc1nc(CCO)cs1 + ClCl = C#Cc1nc(CC(O)Cl)cs1 + Cl	-35.2	-34.3
C#Cc1nc(CCO)cs1 + C = C#C + Cc1nc(CCO)cs1	3.7	3.0
C#Cc1nc(CCO)cs1 + ClCl = C#Cc1nc(CCO)c(Cl)s1 + Cl	-24.5	-24.1
C#Cc1nc(CCO)cs1 = C#Cc1nc(CC=O)cs1 + [H][H]	20.0	10.5
C#Cc1nc(CCO)cs1 + O[N+](=O)[O-] = C#Cc1nc(CCO)c([N+](=O)[O-])s1 + O	-23.3	-21.8
C#Cc1nc(CCO)cs1 + ClCl = C#Cc1nc(C(Cl)CO)cs1 + Cl	-27.5	-27.3
C#Cc1nc(CCO)cs1 + [H][H] = C=Cc1nc(CCO)cs1	-45.0	-36.3
C[SiH2][N+](=O)[O-] + ClCl = O=[N+]([O-])[SiH2]CCl + Cl	-22.5	-22.2
C#CCC(=O)OCC(C)=O + CO = C#CCC(=O)OCC(C)(O)OC	-10.2	4.1
C#CCC(=O)OCC(C)=O + NO = C#CCC(=O)OCC(C)=NO + O	-10.7	-9.6
C#CCC(=O)OCC(C)=O + O = C#CCC(=O)OCC(C)(O)O	-7.4	4.8
C#CCC(=O)OCC(C)=O + [H][H] = C=CCC(=O)OCC(C)=O	-42.5	-33.6
C#CCC(=O)OCC(C)=O + O = C#CCC(=O)O + CC(=O)CO	1.0	-0.8
C#CCC(=O)OCC(C)=O + ClCl = C#CCC(=O)OCC(=O)CCl + Cl	-24.6	-23.7
C#CCC(=O)OCC(C)=O + ClCl = C#CC(Cl)C(=O)OCC(C)=O + Cl	-21.6	-21.0
C#CCC(=O)OCC(C)=O + C#N = C#CCC(=O)OCC(C)(O)C#N	-12.0	-0.3
CC(C)c1ccc(C(N)=O)o1 + ClCl = CC(C)c1oc(C(N)=O)cc1Cl + Cl	-26.5	-26.0
CC(C)c1ccc(C(N)=O)o1 + O[N+](=O)[O-] = CC(C)c1oc(C(N)=O)cc1[N+](=O)[O-] + O	-26.9	-25.0
CC(C)c1ccc(C(N)=O)o1 + C = CC + CCc1ccc(C(N)=O)o1	4.0	3.1
CC(C)c1ccc(C(N)=O)o1 + O[N+](=O)[O-] = CC(C)c1cc([N+](=O)[O-])c(C(N)=O)o1 + O	-24.4	-21.9
CC(C)c1ccc(C(N)=O)o1 + C = Cc1ccc(C(C)C)o1 + NC=O	8.2	6.3
CC(C)c1ccc(C(N)=O)o1 + ClCl = CC(CCl)c1ccc(C(N)=O)o1 + Cl	-28.0	-27.2
CC(C)c1ccc(C(N)=O)o1 + O = CC(C)c1ccc(C(=O)O)o1 + N	2.9	3.7
CC(C)c1ccc(C(N)=O)o1 + ClCl = CC(C)c1cc(Cl)c(C(N)=O)o1 + Cl	-24.5	-23.8
NC1CN(Cl)CCO1 + ClCl = NC1OCCN(Cl)C1Cl + Cl	-31.4	-30.6
NC1CN(Cl)CCO1 + ClCl = NC1CN(Cl)C(Cl)CO1 + Cl	-28.9	-28.3
CC(C)(C)C1CCN(Br)CC1 + C = CC + CC(C)C1CCN(Br)CC1	3.8	2.3
CC(C)(C)C1CCN(Br)CC1 + ClCl = CC(C)(C)C1(Cl)CCN(Br)CC1 + Cl	-31.4	-30.2
CC(C)(C)C1CCN(Br)CC1 + C = CC(C)C + CC1CCN(Br)CC1	2.2	0.2
CC(C)(C)C1CCN(Br)CC1 + ClCl = CC(C)(CCl)C1CCN(Br)CC1 + Cl	-23.7	-22.4
O=[N+]([O-])c1cnc(Cc2ccccc2)cn1 + O[N+](=O)[O-] = O=[N+]([O-])c1cnc(Cc2ccccc2[N+](=O)[O-])cn1 + O	-28.5	-26.4
O=[N+]([O-])c1cnc(Cc2ccccc2)cn1 + 3 [H][H] = Nc1cnc(Cc2ccccc2)cn1 + 2 O	-118.6	-115.4
O=[N+]([O-])c1cnc(Cc2ccccc2)cn1 + ClCl = O=[N+]([O-])c1cnc(C(Cl)c2ccccc2)cn1 + Cl	-26.4	-25.7
O=[N+]([O-])c1cnc(Cc2ccccc2)cn1 + ClCl = O=[N+]([O-])c1cnc(Cc2ccccc2Cl)cn1 + Cl	-29.9	-29.0
O=[N+]([O-])c1cnc(Cc2ccccc2)cn1 + ClCl = O=[N+]([O-])c1ncc(Cc2ccccc2)nc1Cl + Cl	-25.1	-24.5
O=[N+]([O-])c1cnc(Cc2ccccc2)cn1 + O[N+](=O)[O-] = O=[N+]([O-])c1ccc(Cc2cnc([N+](=O)[O-])cn2)cc1 + O	-29.9	-28.3
CC(=O)CNC(=O)C(C)N + ClCl = CC(=O)CNC(=O)C(C)(N)Cl + Cl	-31.9	-30.8
CC(=O)CNC(=O)C(C)N + C = CC(=O)CNC(C)=O + CCN	6.5	3.4
CC(=O)CNC(=O)C(C)N + C#N = CC(N)C(=O)NCC(C)(O)C#N	-14.7	-1.5
CC(=O)CNC(=O)C(C)N + O = CC(=O)CN + CC(N)C(=O)O	8.3	6.2
CC(=O)CNC(=O)C(C)N + [H][H] = CC(O)CNC(=O)C(C)N	-15.5	-5.4
CC(=O)CNC(=O)C(C)N + CO = COC(C)(O)CNC(=O)C(C)N	-8.8	5.2
CC(=O)CNC(=O)C(C)N + NO = CC(CNC(=O)C(C)N)=NO + O	-9.7	-7.3
CC(=O)CNC(=O)C(C)N + CN = CN=C(C)CNC(=O)C(C)N + O	-0.8	0.4
C#Cc1coc(OC(C)=O)n1 + ClCl = C#Cc1coc(OC(=O)CCl)n1 + Cl	-21.6	-20.8
C#Cc1coc(OC(C)=O)n1 + C = C#C + CC(=O)Oc1nc(C)co1	4.3	4.0
C#Cc1coc(OC(C)=O)n1 + O = C#Cc1coc(O)n1 + CC(=O)O	-6.8	-7.9
C#Cc1coc(OC(C)=O)n1 + ClCl = C#Cc1nc(OC(C)=O)oc1Cl + Cl	-25.0	-24.6
C#Cc1coc(OC(C)=O)n1 + O[N+](=O)[O-] = C#Cc1nc(OC(C)=O)oc1[N+](=O)[O-] + O	-20.5	-19.2
C#Cc1coc(OC(C)=O)n1 + [H][H] = C=Cc1coc(OC(C)=O)n1	-44.5	-35.5
COP(=O)(OC)OCC(O)CC(F)(F)F + ClCl = COP(=O)(OCCl)OCC(O)CC(F)(F)F + Cl	-25.3	-24.6
COP(=O)(OC)OCC(O)CC(F)(F)F + C = CC(O)CC(F)(F)F + COP(=O)(OC)OC	7.7	3.8
COP(=O)(OC)OCC(O)CC(F)(F)F + ClCl = COP(=O)(OC)OCC(O)(Cl)CC(F)(F)F + Cl	-29.3	-28.3
COP(=O)(OC)OCC(O)CC(F)(F)F = COP(=O)(OC)OCC=CC(F)(F)F + O	16.5	3.7
COP(=O)(OC)OCC(O)CC(F)(F)F = COP(=O)(OC)OCC(=O)CC(F)(F)F + [H][H]	22.8	12.8
COP(=O)(OC)OCC(O)CC(F)(F)F + O = COP(=O)(O)OC + OCC(O)CC(F)(F)F	4.4	1.2
COP(=O)(OC)OCC(O)CC(F)(F)F + C = CC(F)(F)F + COP(=O)(OC)OCC(C)O	0.3	-2.3
COP(=O)(OC)OCC(O)CC(F)(F)F = COP(=O)(OC)OC=CCC(F)(F)F + O	12.5	0.3
COC(=O)C(C(=O)Oc1nsc(C#N)n1)N(C)C + ClCl = COC(=O)C(Cl)(C(=O)Oc1nsc(C#N)n1)N(C)C + Cl	-27.0	-26.2
COC(=O)C(C(=O)Oc1nsc(C#N)n1)N(C)C + ClCl = COC(=O)C(C(=O)Oc1nsc(C#N)n1)N(C)CCl + Cl	-32.2	-31.6
COC(=O)C(C(=O)Oc1nsc(C#N)n1)N(C)C + C = CC(=O)Oc1nsc(C#N)n1 + COC(=O)CN(C)C	-1.4	-5.4
COC(=O)C(C(=O)Oc1nsc(C#N)n1)N(C)C + O = COC(=O)C(C(=O)Oc1nsc(C(N)=O)n1)N(C)C	-26.6	-15.4
COC(=O)C(C(=O)Oc1nsc(C#N)n1)N(C)C + C = C#N + COC(=O)C(C(=O)Oc1nsc(C)n1)N(C)C	-2.0	-3.3
COC(=O)C(C(=O)Oc1nsc(C#N)n1)N(C)C + O = CN(C)C(C(=O)O)C(=O)Oc1nsc(C#N)n1 + CO	5.0	3.8
COC(=O)C(C(=O)Oc1nsc(C#N)n1)N(C)C + O = COC(=O)C(C(=O)O)N(C)C + N#Cc1nc(O)ns1	-8.0	-9.7